**Length of the C=O bond by substituent, calculated (gas phase)**

substituent: molecule, length of the C=O bond (Å)
acetoxy: CC(=O)OCOC(=O)CCN, 1.199
bromo: NCCC(=O)OCBr, 1.201
chloro: NCCC(=O)OCCl, 1.201
carboxy: NCCC(=O)OCC(=O)O, 1.201
cyano: N#CCOC(=O)CCN, 1.202
formyl: NCCC(=O)OCC=O, 1.202
methoxycarbonyl: COC(=O)COC(=O)CCN, 1.202
methoxy: COCOC(=O)CCN, 1.206
ethynyl: C#CCOC(=O)CCN, 1.206
aminomethyl: NCCOC(=O)CCN, 1.206
methylthio: CSCOC(=O)CCN, 1.207
H: COC(=O)CCN, 1.207
vinyl: C=CCOC(=O)CCN, 1.207
mercapto: NCCC(=O)OCS, 1.207
ethyl: CCCOC(=O)CCN, 1.207
phenyl: NCCC(=O)OCc1ccccc1, 1.207
cyclopropyl: NCCC(=O)OCC1CC1, 1.208
benzyl: NCCC(=O)OCCc1ccccc1, 1.208
amino: NCCC(=O)OCN, 1.210
hydroxy: NCCC(=O)OCO, 1.212